Conformers (computed, isolated molecules, atoms numbered as in the SMILES, hydrogens last, ±0.1 kcal/mol)

CC(=O)N[C@H]1CCC[C@@H](F)O1

| conformer | shape | ΔE (kcal/mol) |
| --- | --- | --- |
| 1 | C1-C2-N4-C5 176°; C2-N4-C5-C6 83°; N4 on C5 equatorial; F10 on C9 equatorial | 0.00 |
| 2 | C1-C2-N4-C5 171°; C2-N4-C5-C6 143° | 0.15 |
| 3 | C1-C2-N4-C5 -17°; C2-N4-C5-C6 168°; N4 on C5 equatorial; F10 on C9 equatorial | 0.70 |
| 4 | C1-C2-N4-C5 168°; C2-N4-C5-C6 143° | 0.80 |
| 5 | C1-C2-N4-C5 178°; C2-N4-C5-C6 87° | 1.14 |

NCCNC(=O)c1cccc(C(F)(F)F)c1

| conformer | shape | ΔE (kcal/mol) |
| --- | --- | --- |
| 1 | H17-N1-C2-C3 -170°; N1-C2-C3-N4 55°; C2-C3-N4-C5 165°; C3-N4-C5-O6 -4°; N4-C5-C7-C8 -161° | 0.00 |
| 2 | H17-N1-C2-C3 -167°; N1-C2-C3-N4 54°; C2-C3-N4-C5 139°; C3-N4-C5-O6 2°; N4-C5-C7-C8 160° | 0.22 |
| 3 | H17-N1-C2-C3 163°; N1-C2-C3-N4 58°; C2-C3-N4-C5 79°; C3-N4-C5-O6 3°; N4-C5-C7-C8 156° | 1.47 |
| 4 | H17-N1-C2-C3 162°; N1-C2-C3-N4 57°; C2-C3-N4-C5 80°; C3-N4-C5-O6 3°; N4-C5-C7-C8 -25° | 1.73 |
| 5 | H17-N1-C2-C3 74°; N1-C2-C3-N4 -60°; C2-C3-N4-C5 -83°; C3-N4-C5-O6 1°; N4-C5-C7-C8 -22° | 1.87 |

C[S@](=O)C[C@](N)(O)C(F)F

| conformer | shape | ΔE (kcal/mol) |
| --- | --- | --- |
| 1 | C1-S2-C4-C5 162°; S2-C4-C5-N6 58°; C4-C5-N6-H16 -63°; C4-C5-O7-H18 47°; C4-C5-C8-F9 -62°; hydrogen bond O7-H···O3 1.91 Å | 0.00 |
| 2 | C1-S2-C4-C5 160°; S2-C4-C5-N6 53°; C4-C5-N6-H16 43°; C4-C5-O7-H18 48°; C4-C5-C8-F9 50°; hydrogen bond O7-H···O3 1.88 Å | 0.32 |
| 3 | C1-S2-C4-C5 80°; S2-C4-C5-N6 58°; C4-C5-N6-H16 75°; C4-C5-O7-H18 153°; C4-C5-C8-F9 -65°; hydrogen bond N6-H···O3 1.99 Å | 1.02 |
| 4 | C1-S2-C4-C5 170°; S2-C4-C5-N6 -64°; C4-C5-N6-H16 164°; C4-C5-O7-H18 90°; C4-C5-C8-F9 49°; hydrogen bond N6-H···O3 2.04 Å | 1.53 |
| 5 | C1-S2-C4-C5 169°; S2-C4-C5-N6 -61°; C4-C5-N6-H16 36°; C4-C5-O7-H18 98°; C4-C5-C8-F9 -57°; hydrogen bond N6-H···O3 2.03 Å | 1.68 |